## Computed enthalpies of isomers (gas phase, 298.15 K)

### C5H8F3OP (±0.2 kcal/mol)

isomer: enthalpy above the lowest of these (kcal/mol)
CP(C)[C@H]1O[C@@H]1C(F)(F)F: 0.0
CP(C)[C@H]1O[C@H]1C(F)(F)F: 3.0

### C14H11NS (±0.7 kcal/mol)

Sc1ccc2c(-c3ccccc3)c[nH]c2c1: 0.0
N#Cc1cc(S)cc(Cc2ccccc2)c1: 9.6
CSc1ccc(-c2ccc(C#N)cc2)cc1: 9.6
N#Cc1ccc([C@H](S)c2ccccc2)cc1: 11.7

### C5H8O2S (±0.18 kcal/mol)

C[C@H]1C[C@H](S)OC1=O: 0.0
C[C@H]1C[C@@H](S)OC1=O: 0.6

### C5H9NO3Si (±0.5 kcal/mol)

NC(=O)/C(O)=C/C(=O)C[SiH3]: 0.0
NC(=O)COC(=O)/C=C\[SiH3]: 9.6
N#C[C@](O)([SiH3])CCC(=O)O: 12.9
CC(=O)OC[C@](O)([SiH3])C#N: 20.4
NC(=O)C(=O)/C=C/[C@H](O)[SiH3]: 22.8
COC(=O)CC(=O)/N=C\[SiH3]: 26.2
C=C(CO/C=C/[SiH3])[N+](=O)[O-]: 110.1
C=CO[C@H]([SiH3])/C=C\[N+](=O)[O-]: 116.2

### C9H17NO (±0.5 kcal/mol)

CC(C)C[C@](O)(C#N)C(C)C: 0.0
C=CCC[C@](N)(O)C1CCC1: 25.3

### C3H9BO2Si (±0.17 kcal/mol)

OB(O)C/C=C/[SiH3]: 0.0
OB(O)C/C=C\[SiH3]: 1.2

### C13H23N5O3S2 (±0.3 kcal/mol)

CNC(=O)N[C@@H]1CC[C@@](SC)([C@](O)(CCO)c2nnsn2)CC1: 0.0
CNC(=O)N[C@@H]1CC[C@](SC)([C@](O)(CCO)c2nnsn2)CC1: 5.4

### C15H23ClN4O2 (±0.3 kcal/mol)

C[C@]1(NC(=O)c2ccco2)CC[C@H]2NC[C@H](NN)[C@H]2[C@H](Cl)C1: 0.0
C[C@]1(NC(=O)c2ccco2)CC[C@H]2NC[C@H](NN)[C@H]2[C@@H](Cl)C1: 0.8
C[C@]1(NC(=O)c2ccco2)CC[C@H]2NC[C@@H](NN)[C@H]2[C@H](Cl)C1: 2.0
C[C@]1(NC(=O)c2ccco2)CC[C@H]2NC[C@@H](NN)[C@H]2[C@@H](Cl)C1: 6.3